A distorted molecule: computed forces (eV/Å, ±0.009) and positions (Å); atoms in the order of the SMILES, hydrogens last

COC(=O)c1ccc([S@](C)=O)[nH]1

Energy above the relaxed shape: 0.589 eV

{"atoms": ["C", "O", "C", "O", "C", "C", "C", "C", "S", "C", "O", "N", "H", "H", "H", "H", "H", "H", "H", "H", "H"],
 "forces": [[0.047, 1.089, 1.565], [0.578, 0.048, -0.194], [-0.587, -1.06, 0.693], [0.148, 0.413, -0.247], [-0.458, 0.958, -0.676], [1.546, -4.394, 1.254], [2.761, -0.482, 0.043], [-0.538, 4.23, -0.897], [1.756, -1.237, 0.498], [1.181, 1.892, -1.318], [-1.528, 0.331, -0.154], [-3.552, -0.467, 0.222], [0.652, -0.658, -0.415], [-0.644, -0.226, -1.265], [-0.254, 0.012, 0.13], [-0.935, 1.996, -0.56], [-0.702, -0.163, 0.006], [-0.645, 0.252, 0.049], [-0.692, -0.462, 0.784], [0.113, -1.502, 0.345], [1.751, -0.568, 0.133]],
 "positions": [[-2.006, -3.722, 0.294], [-0.919, -2.801, 0.151], [-1.245, -1.52, -0.102], [-2.396, -1.152, -0.169], [-0.075, -0.679, -0.195], [1.274, -0.883, -0.206], [1.929, 0.31, -0.433], [0.955, 1.206, -0.581], [0.927, 3.003, -0.941], [1.334, 3.506, 0.749], [-0.472, 3.316, -1.171], [-0.233, 0.661, -0.472], [-2.676, -3.351, 1.108], [-2.592, -3.719, -0.577], [-1.528, -4.676, 0.485], [1.763, -1.905, 0.024], [3.008, 0.495, -0.475], [2.348, 3.12, 0.974], [0.573, 3.178, 1.403], [1.336, 4.647, 0.676], [-1.173, 1.132, -0.585]]}

Bond to hydrogen, length, relaxed length, force on H away from its neighbour:
C1–H13 1.118 1.087 -0.912
C1–H14 1.050 1.087 1.408
C1–H15 1.084 1.083 -0.100
C6–H16 1.156 1.075 -2.271
C7–H17 1.096 1.076 -0.719
C10–H18 1.108 1.088 -0.668
C10–H19 1.056 1.087 1.128
C10–H20 1.143 1.088 -1.521
N12–H21 1.057 1.010 -1.824